Relaxed molecules, calculated positions (Å). Atoms in no particular order

atom x y z
C1 1.671 0.172 1.023
H2 2.218 -0.942 3.625
O3 0.480 1.372 2.710
H4 2.609 0.646 0.719
C5 -0.685 -0.347 0.276
H6 0.915 0.377 -0.974
H7 0.295 1.563 0.162
C8 -1.032 -1.373 -2.618
H9 -1.441 0.961 -3.958
C10 1.401 0.633 2.442
C11 -1.817 0.072 -0.647
H12 -0.913 -1.347 -3.698
C13 2.353 0.133 3.498
C14 -1.668 1.014 -2.902
C15 -1.519 -0.050 -2.109
H16 -1.736 -2.164 -2.361
H17 3.385 0.293 3.188
H18 -2.023 1.958 -2.512
H19 -2.136 1.085 -0.415
H20 -0.070 -1.636 -2.174
H21 1.876 -0.903 1.040
H22 -0.452 -1.402 0.112
H23 -1.022 -0.243 1.306
C24 0.557 0.509 0.049
H25 2.161 0.638 4.440
Br26 -3.405 -1.022 -0.220

Bonds of each atom but hydrogen, with their lengths:
C1: H4 1.094, C10 1.516, H21 1.095, C24 1.518
O3: C10 1.211
C5: C11 1.520, H22 1.093, H23 1.089, C24 1.525
C8: H12 1.087, C15 1.499, H16 1.090, H20 1.092
C10: C1 1.516, O3 1.211, C13 1.507
C11: C5 1.520, C15 1.497, H19 1.087, Br26 1.975
C13: H2 1.091, C10 1.507, H17 1.089, H25 1.086
C14: H9 1.081, C15 1.335, H18 1.081
C15: C8 1.499, C11 1.497, C14 1.335
C24: C1 1.518, C5 1.525, H6 1.092, H7 1.092
Br26: C11 1.975

Double bonds: O3=C10, C14=C15

SMILES: C=C(C)[C@@H](Br)CCCC(C)=O

Atoms in the order of the SMILES: C14, C15, C8, C11, Br26, C5, C24, C1, C10, C13, O3

atom x y z
H1 0.939 1.860 1.434
O2 -0.875 -2.941 -3.166
C3 -0.149 1.983 1.404
C4 1.192 -1.657 -2.182
C5 -0.620 2.200 0.003
H6 -1.290 -2.194 -0.520
C7 -0.647 -3.066 -0.584
O8 0.808 -0.320 0.079
H9 0.945 2.919 3.577
C10 0.344 0.147 -0.934
H11 -0.482 3.884 4.017
H12 1.704 -1.714 -3.139
H13 -0.578 1.064 1.819
O14 -0.550 3.107 2.155
H15 0.113 -3.053 0.191
S16 0.132 -3.105 -2.165
H17 -0.793 1.651 -2.026
C18 -0.145 2.992 3.499
C19 -0.411 1.399 -1.048
O20 1.035 -4.217 -2.208
H21 -1.239 -3.977 -0.535
H22 -0.588 2.110 3.970
H23 1.888 -1.733 -1.351
O24 0.457 -0.452 -2.149
H25 -1.185 3.112 -0.142

Bonds of each atom but hydrogen, with their lengths:
O2: S16 1.429
C3: H1 1.095, C5 1.494, H13 1.096, O14 1.410
C4: H12 1.087, S16 1.795, H23 1.087, O24 1.412
C5: C3 1.494, C19 1.338, H25 1.083
C7: H6 1.085, H15 1.086, S16 1.763, H21 1.088
O8: C10 1.208
C10: O8 1.208, C19 1.466, O24 1.359
O14: C3 1.410, C18 1.408
S16: O2 1.429, C4 1.795, C7 1.763, O20 1.433
C18: H9 1.095, H11 1.085, O14 1.408, H22 1.094
C19: C5 1.338, C10 1.466, H17 1.080
O20: S16 1.433
O24: C4 1.412, C10 1.359

Double bonds: O2=S16, C5=C19, O8=C10, S16=O20

SMILES: COC/C=C\C(=O)OCS(C)(=O)=O

Atoms in the order of the SMILES: C18, O14, C3, C5, C19, C10, O8, O24, C4, S16, C7, O2, O20